# Computed bond strengths (isolated molecules, 298.15 K, ±1.9 kJ/mol)

## CN(C)C1(C#N)CC1F

bond  radicals formed                             bond dissociation enthalpy (kJ/mol)
C-N   [CH3] (methyl radical) + C[N]C1(C#N)CC1F    329
C-N   C[N]C + N#C[C]1CC1F                         358
C-C   CN(C)[C]1CC1F + [C]#N                       494
C-F   CN(C)C1(C#N)[CH]C1 + [F] (fluorine atom)    497
C-H   [CH2]N(C)C1(C#N)CC1F + [H] (hydrogen atom)  398
C-H   CN(C)C1(C#N)[CH]C1F + [H] (hydrogen atom)   462
C-H   CN(C)C1(C#N)C[C]1F + [H] (hydrogen atom)    454

## CN(C)C1(C)CC1N

bond  radicals formed                           bond dissociation enthalpy (kJ/mol)
C-N   [CH3] (methyl radical) + C[N]C1(C)CC1N    320
C-N   C[N]C + C[C]1CC1N                         366
C-C   CN(C)[C]1CC1N + [CH3] (methyl radical)    372
C-N   CN(C)C1(C)[CH]C1 + [NH2] (amino radical)  402
C-H   [CH2]N(C)C1(C)CC1N + [H] (hydrogen atom)  385
C-H   [CH2]C1(N(C)C)CC1N + [H] (hydrogen atom)  412
C-H   CN(C)C1(C)[CH]C1N + [H] (hydrogen atom)   455
C-H   CN(C)C1(C)C[C]1N + [H] (hydrogen atom)    418
N-H   CN(C)C1(C)CC1[NH] + [H] (hydrogen atom)   395

## CN(C)C1(C)CCC1

bond  radicals formed                           bond dissociation enthalpy (kJ/mol)
C-N   [CH3] (methyl radical) + C[N]C1(C)CCC1    326
C-N   C[N]C + C[C]1CCC1                         335
C-C   CN(C)[C]1CCC1 + [CH3] (methyl radical)    344
C-H   [CH2]N(C)C1(C)CCC1 + [H] (hydrogen atom)  382
C-H   [CH2]C1(N(C)C)CCC1 + [H] (hydrogen atom)  425
C-H   CN(C)C1(C)[CH]CC1 + [H] (hydrogen atom)   427
C-H   CN(C)C1(C)C[CH]C1 + [H] (hydrogen atom)   419

## CN(C)C1(F)CCC1

bond  radicals formed                           bond dissociation enthalpy (kJ/mol)
C-N   [CH3] (methyl radical) + C[N]C1(F)CCC1    338
C-N   C[N]C + F[C]1CCC1                         370
C-F   CN(C)[C]1CCC1 + [F] (fluorine atom)       482
C-H   [CH2]N(C)C1(F)CCC1 + [H] (hydrogen atom)  395
C-H   CN(C)C1(F)[CH]CC1 + [H] (hydrogen atom)   425
C-H   CN(C)C1(F)C[CH]C1 + [H] (hydrogen atom)   421

## CN(C)C1(F)OCCS1

bond  radicals formed                            bond dissociation enthalpy (kJ/mol)
C-N   [CH3] (methyl radical) + C[N]C1(F)OCCS1    342
C-N   C[N]C + F[C]1OCCS1                         360
C-F   CN(C)[C]1OCCS1 + [F] (fluorine atom)       479
C-H   [CH2]N(C)C1(F)OCCS1 + [H] (hydrogen atom)  397
C-H   CN(C)C1(F)O[CH]CS1 + [H] (hydrogen atom)   409
C-H   CN(C)C1(F)OC[CH]S1 + [H] (hydrogen atom)   389

## CN(C)C1(N)CC1

bond  radicals formed                          bond dissociation enthalpy (kJ/mol)
C-N   [CH3] (methyl radical) + C[N]C1(N)CC1    323
C-N   C[N]C + N[C]1CC1                         352
C-N   CN(C)[C]1CC1 + [NH2] (amino radical)     374
C-H   [CH2]N(C)C1(N)CC1 + [H] (hydrogen atom)  386
N-H   CN(C)C1([NH])CC1 + [H] (hydrogen atom)   405
C-H   CN(C)C1(N)[CH]C1 + [H] (hydrogen atom)   462

## CN(C)C12CCC1CC2

bond  radicals formed                            bond dissociation enthalpy (kJ/mol)
C-N   [CH3] (methyl radical) + C[N]C12CCC1CC2    324
C-N   C[N]C + C1CC2CC[C]12                       368
C-H   [CH2]N(C)C12CCC1CC2 + [H] (hydrogen atom)  386
C-H   CN(C)C12[CH]CC1CC2 + [H] (hydrogen atom)   415
C-H   CN(C)C12C[CH]C1CC2 + [H] (hydrogen atom)   414
C-H   CN(C)C12CC[C]1CC2 + [H] (hydrogen atom)    436

## CN(C)C1CC(Cl)C1

bond  radicals formed                            bond dissociation enthalpy (kJ/mol)
C-N   [CH3] (methyl radical) + C[N]C1CC(Cl)C1    332
C-N   C[N]C + ClC1C[CH]C1                        347
C-Cl  CN(C)C1C[CH]C1 + [Cl] (chlorine atom)      364
C-H   [CH2]N(C)C1CC(Cl)C1 + [H] (hydrogen atom)  390
C-H   CN(C)[C]1CC(Cl)C1 + [H] (hydrogen atom)    388
C-H   CN(C)C1[CH]C(Cl)C1 + [H] (hydrogen atom)   427
C-H   CN(C)C1C[C](Cl)C1 + [H] (hydrogen atom)    408